**Calculated vibrations of CO/C(CC#N)=N/C[N+](=O)[O-], C5H7N3O3 (isolated molecules, harmonic)**

Harmonic vibrations (cm^-1): 33, 43, 74, 106, 126, 191, 218, 247, 286, 350, 363, 430, 440, 498, 572, 622, 719, 770, 865, 910, 923, 959, 1052, 1089, 1151, 1186, 1214, 1235, 1262, 1308, 1352, 1386, 1407, 1476, 1486, 1493, 1506, 1519, 1622, 1725, 2301, 3054, 3070, 3088, 3147, 3156, 3175, 3187
Zero-point energy: 83.5 kcal/mol
Entropy at 298.15 K (vibrations below 60 cm^-1 counted as 60): 441.2 J/(mol K)
Rotational constants (GHz): 1.302, 0.858, 0.609